Computed molecules in contact (gas phase, best geometry found, against the relaxed molecules far apart, ±0.1 kcal/mol)

| pair | energy gained on contact (kcal/mol) |
| --- | --- |
| C[C@@H](C=O)CO with methanethiol (CS) | 1.9 |
| [C-]#[N+]CCN with pyrrole (c1cc[nH]c1) | 7.7 |
| COCP(C)C with phenol (Oc1ccccc1) | 8.7 |